Reaction enthalpies from bond strengths (calculated, isolated molecules, 298.15 K, bond dissociation enthalpies in kJ/mol, machine-learned potential, ±2 kJ/mol)

CC(CCN)CC(=O)O + Cl (hydrogen chloride) -> CC(Cl)CC(=O)O + CCN (ethylamine): ΔH 22 kJ/mol
  broken: C-C in CC(CCN)CC(=O)O 371, Cl-H in Cl (hydrogen chloride) 431
  formed: C-Cl in CC(Cl)CC(=O)O 354, C-H in CCN (ethylamine) 426

CC(CCN)CC(C)(C)C + F (hydrogen fluoride) -> NF + CCC(C)CC(C)(C)C: ΔH 213 kJ/mol
  broken: N-C in CC(CCN)CC(C)(C)C 357, F-H in F (hydrogen fluoride) 570
  formed: N-F in NF 292, C-H in CCC(C)CC(C)(C)C 422